# Conformers, computed (gas phase, atoms numbered as in the SMILES, hydrogens last, ±0.4 kJ/mol)

## COc1ccc(-c2cc(NC(C)=O)[nH]n2)cc1

conformer,shape,ΔE (kJ/mol)
1,C1-O2-C3-C4 0°; C5-C6-C7-C8 -180°; C8-C9-N10-C11 -180°; C9-N10-C11-C12 -180°; hydrogen bond N14-H···O13 2.07 Å,0.0
2,C1-O2-C3-C4 0°; C5-C6-C7-C8 0°; C8-C9-N10-C11 -180°; C9-N10-C11-C12 179°; hydrogen bond N14-H···O13 2.07 Å,0.3
3,C1-O2-C3-C4 -1°; C5-C6-C7-C8 -5°; C8-C9-N10-C11 -180°; C9-N10-C11-C12 179°; hydrogen bond N14-H···O13 2.08 Å,1.0
4,C1-O2-C3-C4 -180°; C5-C6-C7-C8 179°; C8-C9-N10-C11 2°; C9-N10-C11-C12 178°,21.2
5,C1-O2-C3-C4 -1°; C5-C6-C7-C8 179°; C8-C9-N10-C11 2°; C9-N10-C11-C12 178°,21.6

## COCC[C@](C)(C/C=N\C1CC1)c1nccnn1

conformer,shape,ΔE (kJ/mol)
1,C1-O2-C3-C4 176°; O2-C3-C4-C5 -60°; C3-C4-C5-C6 -53°; C4-C5-C7-C8 -173°; C5-C7-C8-N9 -101°,0.0
2,C1-O2-C3-C4 -178°; O2-C3-C4-C5 82°; C3-C4-C5-C6 -61°; C4-C5-C7-C8 -180°; C5-C7-C8-N9 100°,0.2
3,C1-O2-C3-C4 -177°; O2-C3-C4-C5 54°; C3-C4-C5-C6 172°; C4-C5-C7-C8 53°; C5-C7-C8-N9 -131°,0.6
4,C1-O2-C3-C4 -83°; O2-C3-C4-C5 -60°; C3-C4-C5-C6 -54°; C4-C5-C7-C8 65°; C5-C7-C8-N9 -101°,3.7
5,C1-O2-C3-C4 179°; O2-C3-C4-C5 173°; C3-C4-C5-C6 45°; C4-C5-C7-C8 73°; C5-C7-C8-N9 -103°,10.8

## C[Si](C)(C)[C@H]1CC[C@H](N)C1=O

conformer,shape,ΔE (kJ/mol)
1,C1-Si2-C5-C6 -68°; C7-C8-N9-H27 -148°,0.0
2,C1-Si2-C5-C6 173°; C7-C8-N9-H27 -58°,0.6
3,C1-Si2-C5-C6 -61°; C7-C8-N9-H27 -52°,7.8
4,C1-Si2-C5-C6 59°; C7-C8-N9-H27 63°,21.2

## C[Si](C)(C)[C@H]1CC[C@@H](N)C1=O

conformer,shape,ΔE (kJ/mol)
1,C1-Si2-C5-C6 179°; C7-C8-N9-H27 -85°,0.0
2,C1-Si2-C5-C6 -63°; C7-C8-N9-H27 56°,1.4
3,C1-Si2-C5-C6 168°; C7-C8-N9-H27 -68°,5.9
4,C1-Si2-C5-C6 171°; C7-C8-N9-H27 172°,8.0